**Conformers, calculated (isolated molecules, atoms numbered as in the SMILES, hydrogens last, from a machine-learned potential, ±0.004 eV)**

C=C(/C=C\F)c1ccc(OC)cc1

{"conformer": "1", "shape": "C1-C2-C3-C4 31°; C1-C2-C6-C7 -146°; C8-C9-O10-C11 0°", "energy_above_the_lowest_ev": 0.000}
{"conformer": "2", "shape": "C1-C2-C3-C4 27°; C1-C2-C6-C7 -144°; C8-C9-O10-C11 180°", "energy_above_the_lowest_ev": 0.002}
{"conformer": "3", "shape": "C1-C2-C3-C4 179°; C1-C2-C6-C7 -87°; C8-C9-O10-C11 -180°", "energy_above_the_lowest_ev": 0.071}

C=C(/C=C\N(C)C)OC(C)=O

{"conformer": "1", "shape": "C1-C2-C3-C4 164°; C3-C4-N5-C6 168°; C1-C2-O8-C9 119°; C2-O8-C9-C10 170°", "energy_above_the_lowest_ev": 0.000}
{"conformer": "2", "shape": "C1-C2-C3-C4 -47°; C3-C4-N5-C6 -8°; C1-C2-O8-C9 110°; C2-O8-C9-C10 174°", "energy_above_the_lowest_ev": 0.002}
{"conformer": "3", "shape": "C1-C2-C3-C4 36°; C3-C4-N5-C6 179°; C1-C2-O8-C9 -105°; C2-O8-C9-C10 -174°", "energy_above_the_lowest_ev": 0.027}